**Calculated bonds broken and formed (gas phase, 298.15 K, bond dissociation enthalpies in kJ/mol, machine-learned potential, ±2 kJ/mol)**

COC(=O)CC(C)(OC)OC + chloromethane (CCl) -> COC(C)(C)OC + COC(=O)CCl; broken C-C in COC(=O)CC(C)(OC)OC 349, C-Cl in chloromethane (CCl) 350; formed C-C in COC(C)(C)OC 369, C-Cl in COC(=O)CCl 319; ΔH 699 - 688 = 11 kJ/mol